# Computed proton affinities (gas phase, 298.15 K, ±2 kJ/mol)

## CC(=O)c1cc(C=O)ccn1

ion formed	atom	proton affinity (kJ/mol)
CC(=O)c1cc(C=O)cc[nH+]1	N	907
CC(=[OH+])c1cc(C=O)ccn1	O	857
CC(=O)c1cc(C=[OH+])ccn1	O	782

## CSc1cc(-c2ccccc2)nc(C(C)C)n1

ion formed	atom	proton affinity (kJ/mol)
CSc1cc(-c2ccccc2)[nH+]c(C(C)C)n1	N	972
CSc1cc(-c2ccccc2)nc(C(C)C)[nH+]1	N	950
C[SH+]c1cc(-c2ccccc2)nc(C(C)C)n1	S	826

## COC1COC(C(C)C)C1

ion formed	atom	proton affinity (kJ/mol)
COC1C[OH+]C(C(C)C)C1	O	855
C[OH+]C1COC(C(C)C)C1	O	837

## CC1(CCl)OCCO1

ion formed	atom	proton affinity (kJ/mol)
CC1(CCl)OCC[OH+]1	O	815